Geometry, calculated (isolated molecules, Å, at the energy minimum):

24
C6H12N2O4
C 0.614 -3.078 1.030
H 0.160 -2.900 3.094
H 1.748 1.841 -0.120
H -0.946 4.154 -2.614
O -1.030 0.384 -0.313
N -0.079 -2.247 0.188
H -1.882 3.102 -1.522
O 1.755 -3.427 0.806
C 0.551 -1.620 -0.918
C -0.147 -3.522 2.253
C 0.165 0.599 -0.310
C -0.881 3.362 -1.875
H 0.120 -4.550 2.477
H 1.407 -2.215 -1.213
N 0.751 1.783 -0.008
H -0.976 -1.889 0.466
H -0.433 2.479 -2.333
O 1.100 -0.329 -0.592
O -0.084 3.858 -0.815
H -1.224 -3.436 2.131
H 0.479 3.526 1.065
H -0.160 -1.495 -1.729
C -0.008 2.973 0.268
H -1.001 2.647 0.582

Structure: COCNC(=O)OCNC(C)=O

22
C9H11ClO
H -1.496 -0.746 2.170
C -0.956 0.725 0.697
C 0.420 3.401 -0.182
H 1.509 -3.626 0.678
H 1.445 3.107 0.040
H 1.057 -2.107 -0.987
H 1.013 0.131 -1.982
C 0.439 -3.837 0.710
H 0.079 -4.041 -0.299
C -0.944 -0.533 1.266
H 0.259 -4.700 1.341
Cl -1.890 2.901 -1.500
H -1.538 1.512 1.158
C 0.492 -1.326 -0.503
H 0.304 2.320 -2.037
H -0.127 3.479 0.756
O -0.274 -2.768 1.300
H 0.423 4.376 -0.665
C 0.465 -0.048 -1.066
C -0.247 0.986 -0.480
C -0.217 -1.567 0.667
C -0.214 2.359 -1.082

Structure: COc1ccc([C@H](C)Cl)cc1

39
C17H16N4O2
C 0.329 -4.085 -1.068
C 4.114 4.709 0.203
C 4.009 2.687 -0.806
H -2.879 -2.627 0.283
C -2.462 -0.523 0.265
N 0.878 1.076 0.187
C -2.092 -1.890 0.230
H -0.355 -4.204 -1.919
H -5.213 1.478 0.436
H 1.109 -3.381 -1.330
H 0.656 1.885 0.751
H -0.936 -5.554 0.630
N -0.386 -3.631 0.119
C 2.771 2.462 -0.211
C -0.782 -2.286 0.107
H -1.856 -4.285 1.450
H 2.061 -1.060 -0.426
C -3.817 -0.132 0.364
O 1.524 -1.699 0.091
C -1.856 1.834 0.147
C -4.174 1.194 0.361
H -3.462 3.229 0.224
O 2.515 0.332 -1.229
C 0.244 -1.278 0.069
H 2.423 5.226 1.443
H -2.203 -4.685 -0.248
H -1.115 2.614 0.028
N 2.196 3.361 0.591
H 4.654 5.628 0.383
H 0.787 -5.049 -0.855
C -1.464 0.475 0.166
C -0.100 0.057 0.101
N 4.690 3.815 -0.600
C -1.407 -4.581 0.503
H -4.573 -0.903 0.440
C -3.181 2.185 0.247
C 2.040 1.180 -0.472
C 2.874 4.487 0.796
H 4.442 1.938 -1.453

Structure: CN(C)c1cc2ccccc2c(NC(=O)c2cnccn2)c1O